## Reaction thermochemistry (computed, gas phase, 298.15 K, from a machine-learned potential, ±3 kJ/mol)

{"reaction": "C=CN1CCC(S(C)(=O)=O)CC1=O + hydrogen bromide, Br -> CC(Br)N1CCC(S(C)(=O)=O)CC1=O", "delta_h_kj_per_mol": -65.6}
{"reaction": "C=CN1CCC(S(C)(=O)=O)CC1=O + water, O -> CS(=O)(=O)C1CCN(CCO)C(=O)C1", "delta_h_kj_per_mol": -26.5}
{"reaction": "C=CN1CCC(S(C)(=O)=O)CC1=O + water, O -> CC(O)N1CCC(S(C)(=O)=O)CC1=O", "delta_h_kj_per_mol": -55.3}
{"reaction": "C=CN1CCC(S(C)(=O)=O)CC1=O + chlorine, ClCl -> C=CN1CCC(S(C)(=O)=O)C(Cl)C1=O + hydrogen chloride, Cl", "delta_h_kj_per_mol": -98.6}
{"reaction": "C#Cc1cc(F)cc(SC)c1 + nitric acid, O[N+](=O)[O-] -> C#Cc1cc(SC)cc(F)c1[N+](=O)[O-] + water, O", "delta_h_kj_per_mol": -84.9}
{"reaction": "C#Cc1cc(F)cc(SC)c1 + chlorine, ClCl -> C#Cc1cc(F)c(Cl)c(SC)c1 + hydrogen chloride, Cl", "delta_h_kj_per_mol": -102.8}
{"reaction": "C#Cc1cc(F)cc(SC)c1 + chlorine, ClCl -> C#Cc1cc(F)cc(SC)c1Cl + hydrogen chloride, Cl", "delta_h_kj_per_mol": -105.9}
{"reaction": "C#Cc1cc(F)cc(SC)c1 + hydrogen peroxide, OO -> C#Cc1cc(F)cc(S(C)=O)c1 + water, O", "delta_h_kj_per_mol": -208.7}
{"reaction": "O=C(Nc1cnno1)C12CCSCC1CCN2 + methane, C -> CC12CCSCC1CCN2 + O=CNc1cnno1", "delta_h_kj_per_mol": 47.6}
{"reaction": "O=C(Nc1cnno1)C12CCSCC1CCN2 + chlorine, ClCl -> O=C(Nc1cnno1)C12CCSCC1C(Cl)CN2 + hydrogen chloride, Cl", "delta_h_kj_per_mol": -133.3}
{"reaction": "O=C(Nc1cnno1)C12CCSCC1CCN2 + hydrogen peroxide, OO -> O=C(Nc1cnno1)C12CCS(=O)CC1CCN2 + water, O", "delta_h_kj_per_mol": -223.9}
{"reaction": "O=C(Nc1cnno1)C12CCSCC1CCN2 + chlorine, ClCl -> O=C(Nc1onnc1Cl)C12CCSCC1CCN2 + hydrogen chloride, Cl", "delta_h_kj_per_mol": -90.6}
{"reaction": "C=CC(O)N=C=O -> C=CC(=O)N=C=O + hydrogen, [H][H]", "delta_h_kj_per_mol": 28.8}
{"reaction": "C=CC(O)N=C=O + hydrogen chloride, Cl -> O=C=NC(O)CCCl", "delta_h_kj_per_mol": -69.0}
{"reaction": "C=CC(O)N=C=O + hydrogen bromide, Br -> O=C=NC(O)CCBr", "delta_h_kj_per_mol": -77.2}
{"reaction": "C=CC(O)N=C=O + water, O -> CC(O)C(O)N=C=O", "delta_h_kj_per_mol": -67.9}
{"reaction": "COCc1cccc(C(N)=O)c1 + nitric acid, O[N+](=O)[O-] -> COCc1cccc(C(N)=O)c1[N+](=O)[O-] + water, O", "delta_h_kj_per_mol": -100.3}
{"reaction": "COCc1cccc(C(N)=O)c1 + water, O -> COCc1cccc(C(=O)O)c1 + ammonia, N", "delta_h_kj_per_mol": -0.2}
{"reaction": "COCc1cccc(C(N)=O)c1 + chlorine, ClCl -> COC(Cl)c1cccc(C(N)=O)c1 + hydrogen chloride, Cl", "delta_h_kj_per_mol": -139.6}
{"reaction": "COCc1cccc(C(N)=O)c1 + methane, C -> dimethyl ether, COC + Cc1cccc(C(N)=O)c1", "delta_h_kj_per_mol": 18.6}
{"reaction": "FC(F)(F)c1ccc2c(S)c[nH]c2c1 + chlorine, ClCl -> FC(F)(F)c1ccc2c(S)c(Cl)[nH]c2c1 + hydrogen chloride, Cl", "delta_h_kj_per_mol": -113.0}
{"reaction": "FC(F)(F)c1ccc2c(S)c[nH]c2c1 + methane, C -> Cc1ccc2c(S)c[nH]c2c1 + fluoroform, FC(F)F", "delta_h_kj_per_mol": 26.5}
{"reaction": "FC(F)(F)c1ccc2c(S)c[nH]c2c1 + nitric acid, O[N+](=O)[O-] -> O=[N+]([O-])c1[nH]c2cc(C(F)(F)F)ccc2c1S + water, O", "delta_h_kj_per_mol": -120.0}
{"reaction": "FC(F)(F)c1ccc2c(S)c[nH]c2c1 + nitric acid, O[N+](=O)[O-] -> O=[N+]([O-])c1cc2c(S)c[nH]c2cc1C(F)(F)F + water, O", "delta_h_kj_per_mol": -94.8}